Computed geometry (isolated molecules, Å, at the energy minimum):

29
C11H15NO2
H -0.401 -2.410 -2.231
H -2.334 -3.033 0.075
H -0.356 -3.847 -1.230
C -0.627 -2.792 -1.232
C 0.043 0.124 0.826
C -0.623 2.130 -0.592
O 0.108 -0.328 1.957
O 1.599 -2.445 -0.560
H -0.355 5.429 0.130
C -2.102 -2.616 -0.905
H -1.145 3.915 -1.658
H 2.269 -2.419 1.402
C -0.281 4.358 0.256
H 0.722 2.019 2.505
H -2.724 -3.120 -1.641
H 2.599 -0.943 0.477
H -2.381 -1.563 -0.891
H 0.044 -2.387 0.787
C 2.537 -2.032 0.417
C -0.721 3.508 -0.752
N 0.083 -0.660 -0.288
C 0.244 3.828 1.431
C -0.089 1.596 0.581
H -0.997 1.481 -1.372
C 0.277 -2.091 -0.239
C 0.333 2.453 1.596
H 0.580 4.487 2.219
H 3.501 -2.430 0.114
H 0.197 -0.215 -1.183

Structure: CC[C@H](NC(=O)c1ccccc1)OC

32
C11H17N3O
C 2.354 1.152 -0.633
H 2.342 0.778 -3.318
H 1.107 2.024 -3.593
N -0.176 -0.020 -0.330
O 1.124 -1.838 0.040
H 3.007 2.022 -0.607
H -0.968 2.532 -1.887
H 1.951 0.995 0.362
H -1.258 0.713 1.931
N -1.577 1.724 -1.935
H 2.610 2.448 -2.790
H -2.195 -1.991 5.102
H -0.518 0.781 -3.556
H -1.502 -0.267 -2.544
N 1.275 1.409 -1.582
C -0.363 -2.541 2.307
H -2.384 1.970 -2.489
C -0.987 -2.797 3.519
C -1.713 -1.794 4.155
C 1.857 1.669 -2.891
C -0.469 -1.285 1.712
C 0.234 -1.084 0.404
C -0.850 0.607 -2.531
H 0.849 -0.627 -2.004
H -2.360 0.252 4.072
H -0.990 0.510 -0.065
H 2.948 0.270 -0.909
H 0.217 -3.299 1.800
C 0.342 0.276 -1.641
C -1.191 -0.280 2.356
C -1.809 -0.534 3.575
H -0.907 -3.775 3.971

Structure: CN(C)[C@H](CN)NC(=O)c1ccccc1

30
C11H14N2O3
H 0.941 4.282 -3.017
H -0.544 2.008 1.114
C 0.611 3.782 -2.117
C 0.302 -2.170 2.199
H 1.007 1.798 -2.867
H -1.424 -3.754 0.803
C 0.214 1.746 -0.888
C -2.126 -2.091 0.448
H 0.127 5.606 -1.091
H 2.077 -3.531 0.798
H -1.269 0.144 0.459
C 0.647 2.397 -2.043
H 2.097 -1.846 0.232
H -0.612 4.459 0.971
C -0.267 3.883 0.124
H 0.863 -2.904 2.773
C 0.265 0.254 -0.880
H -0.693 -2.081 2.637
O 0.938 -0.376 -1.677
C -0.238 2.495 0.198
N 0.204 -2.629 0.817
C 0.152 4.527 -1.034
N -0.481 -0.367 0.089
O -2.321 -3.366 0.772
C -0.682 -1.794 0.023
O -2.994 -1.261 0.471
H 0.805 -1.202 2.276
H 1.437 -3.115 -0.802
H -0.567 -2.112 -1.017
C 1.531 -2.782 0.228

Structure: CN(C)[C@H](NC(=O)c1ccccc1)C(=O)O

30
C11H13F3N2O
H 0.115 -4.876 -2.026
C -0.590 -0.510 -0.730
C 0.011 2.527 1.926
C -0.235 -2.847 -1.437
H 2.847 -3.267 0.853
O -1.740 -0.490 -1.130
H -2.953 1.655 0.662
H -2.548 2.171 2.307
F 0.405 2.525 -2.389
H -0.424 2.961 2.823
C -2.167 1.680 1.414
C 1.991 -3.149 0.204
H -1.903 0.646 1.670
C 0.323 2.880 -1.104
C 0.198 -1.778 -0.653
C 1.565 -4.206 -0.592
N -1.030 2.441 0.912
H 2.096 -5.147 -0.571
N 0.059 0.622 -0.321
F -0.109 4.131 -1.052
H -1.110 -2.710 -2.055
H -1.476 1.791 -0.982
H 0.819 3.174 1.596
H 1.638 -1.136 0.822
F 1.581 2.864 -0.621
C 1.311 -1.937 0.173
C -0.594 1.916 -0.356
C 0.450 -4.053 -1.411
H 1.043 0.576 -0.125
H 0.424 1.544 2.193

Structure: CN(C)[C@H](NC(=O)c1ccccc1)C(F)(F)F

28
C10H14N2O2
O -2.136 -0.515 1.600
C -0.746 0.491 -0.709
C 0.481 1.405 -4.138
H 0.175 -0.355 4.788
H 0.312 -2.159 1.644
H -1.071 1.205 1.922
H 1.593 -0.898 -1.244
C 2.049 -0.165 -3.201
H -1.527 -0.400 4.291
O -1.920 0.848 -0.750
C -0.285 1.333 -2.983
H -1.202 1.895 -2.879
H -0.914 -2.359 2.901
C -0.906 0.147 1.696
C 0.026 -1.859 2.649
H 2.242 0.708 -5.150
H 0.798 -2.182 3.344
H 2.947 -0.760 -3.290
C -0.538 0.003 4.047
C 0.120 0.522 -1.924
C 1.649 0.657 -4.248
C 1.288 -0.232 -2.039
H 0.824 0.012 0.515
H -2.587 -0.110 0.845
N -0.178 0.042 0.437
H 0.166 2.040 -4.954
H -0.575 1.089 4.105
N -0.084 -0.405 2.726

Structure: CN(C)[C@H](O)NC(=O)c1ccccc1

28
C10H14N2OS
O 1.006 1.110 1.714
C 0.908 -2.236 0.358
C -0.446 1.780 -0.513
C -2.271 2.907 -1.585
N -1.460 1.701 -1.524
H 0.805 -1.986 -0.689
H -0.403 2.170 -3.315
H 1.179 -4.328 -0.025
C 1.057 -1.562 2.669
H -2.681 3.122 -0.601
C 1.132 -3.557 0.731
C 1.305 -3.882 2.071
C -0.955 1.347 -2.845
H 1.409 -3.134 4.081
S 0.999 2.825 -1.023
H -0.860 2.262 0.371
H 1.476 -4.909 2.360
C 0.628 0.200 0.990
H -3.096 2.738 -2.274
C 0.863 -1.235 1.328
H -1.700 3.779 -1.928
H 1.524 2.824 0.207
H -1.798 1.087 -3.482
H -0.291 0.488 -2.777
N -0.033 0.437 -0.176
C 1.269 -2.882 3.040
H 1.037 -0.767 3.401
H -0.603 -0.297 -0.565

Structure: CN(C)[C@H](S)NC(=O)c1ccccc1